Relaxed molecules: calculated positions (Å); atoms in the order of the SMILES, hydrogens last

C[S@@](=O)[C@H](O)[C@H](O)CBr

Double bond: S2=O3

Positions:
C1 2.186 -0.231 1.721
S2 1.527 0.834 0.438
O3 2.368 0.586 -0.776
C4 0.056 -0.217 0.048
O5 0.528 -1.279 -0.712
C6 -0.949 0.648 -0.710
O7 -1.415 1.694 0.109
C8 -2.071 -0.178 -1.302
Br9 -3.190 -0.937 0.106
H10 2.214 -1.254 1.352
H11 1.559 -0.144 2.607
H12 3.190 0.126 1.937
H13 -0.379 -0.580 0.981
H14 1.322 -0.931 -1.170
H15 -0.429 1.116 -1.552
H16 -2.091 1.328 0.691
H17 -1.687 -1.018 -1.871
H18 -2.734 0.437 -1.899

C=C(C)[C@@H](C#N)C[S@@](C)=O

Double bonds: C1=C2, S8=O10
Triple bond: C5#N6

Positions:
C1 -1.310 2.342 0.749
C2 -0.183 1.718 0.410
C3 1.146 2.025 1.031
C4 -0.219 0.626 -0.642
C5 0.706 0.941 -1.740
N6 1.467 1.188 -2.575
C7 0.120 -0.747 -0.048
S8 -0.336 -2.038 -1.235
C9 -0.031 -3.411 -0.122
O10 -1.806 -1.922 -1.393
H11 -1.312 3.111 1.510
H12 -2.252 2.101 0.278
H13 1.874 2.303 0.267
H14 1.546 1.158 1.558
H15 1.059 2.843 1.741
H16 -1.227 0.567 -1.058
H17 1.181 -0.844 0.183
H18 -0.484 -0.909 0.845
H19 1.025 -3.439 0.138
H20 -0.306 -4.316 -0.658
H21 -0.656 -3.295 0.761

C[Si](C)(C)O/C=C\c1ccc(Cl)cc1

Double bond: C6=C7
Aromatic bonds: C8:C9, C8:C14, C9:C10, C10:C11, C11:C13, C13:C14

Positions:
C1 -1.071 -1.045 -2.915
Si2 -1.379 0.506 -1.954
C3 -3.143 0.632 -1.382
C4 -0.900 2.022 -2.918
O5 -0.387 0.368 -0.619
C6 -0.306 1.301 0.358
C7 0.391 1.148 1.493
C8 1.182 0.006 1.944
C9 1.412 -1.144 1.177
C10 2.173 -2.194 1.676
C11 2.715 -2.105 2.950
Cl12 3.659 -3.418 3.572
C13 2.509 -0.978 3.734
C14 1.749 0.064 3.224
H15 -1.329 -1.926 -2.325
H16 -1.670 -1.064 -3.826
H17 -0.021 -1.123 -3.201
H18 -3.823 0.710 -2.233
H19 -3.298 1.513 -0.757
H20 -3.430 -0.245 -0.802
H21 -1.522 2.121 -3.809
H22 -1.024 2.932 -2.329
H23 0.141 1.968 -3.238
H24 -0.847 2.227 0.188
H25 0.348 1.992 2.169
H26 0.993 -1.215 0.187
H27 2.348 -3.077 1.080
H28 2.940 -0.921 4.723
H29 1.589 0.945 3.832